## Bonds broken and formed, computed (gas phase, 298.15 K, bond dissociation enthalpies in kJ/mol, from a machine-learned potential, ±2 kJ/mol)

CSC(C)(C)COC(C)=O + hydrogen, [H][H] -> methane, C + CC(=O)OCC(C)(C)S; broken C-S in CSC(C)(C)COC(C)=O 313.0, H-H in hydrogen, [H][H] 435.4; formed C-H in methane, C 438.0, S-H in CC(=O)OCC(C)(C)S 369.3; ΔH 748.4 - 807.3 = -58.9 kJ/mol

CSC(C)(C)CS + hydrogen, [H][H] -> methanethiol, CS + CSC(C)C; broken C-C in CSC(C)(C)CS 321.5, H-H in hydrogen, [H][H] 435.4; formed C-H in methanethiol, CS 396.7, C-H in CSC(C)C 386.3; ΔH 756.9 - 783.0 = -26.1 kJ/mol